**Computed conformers (gas phase, atoms numbered as in the SMILES, hydrogens last, ±0.4 kJ/mol)**

**C=CC(=O)/C=C/[C@@H](O)[S@@](C)=O**

conformer,shape,relative energy (kJ/mol)
1,C1-C2-C3-O4 175°; C2-C3-C5-C6 179°; C5-C6-C7-O8 -5°; C6-C7-O8-H18 88°; C6-C7-S9-C10 161°; hydrogen bond O8-H···O11 1.91 Å,0.0
2,C1-C2-C3-O4 -174°; C2-C3-C5-C6 -174°; C5-C6-C7-O8 -8°; C6-C7-O8-H18 165°; C6-C7-S9-C10 80°; hydrogen bond O8-H···O11 2.14 Å,3.6
3,C1-C2-C3-O4 1°; C2-C3-C5-C6 -177°; C5-C6-C7-O8 -6°; C6-C7-O8-H18 165°; C6-C7-S9-C10 81°; hydrogen bond O8-H···O11 2.15 Å,4.2
4,C1-C2-C3-O4 5°; C2-C3-C5-C6 8°; C5-C6-C7-O8 133°; C6-C7-O8-H18 86°; C6-C7-S9-C10 165°; hydrogen bond O8-H···O11 1.95 Å,5.9
5,C1-C2-C3-O4 -152°; C2-C3-C5-C6 35°; C5-C6-C7-O8 0°; C6-C7-O8-H18 82°; C6-C7-S9-C10 165°; hydrogen bond O8-H···O11 1.99 Å,6.3

**C=CC(=O)/C=C\[C@@H](O)[S@@](C)=O**

conformer,shape,relative energy (kJ/mol)
1,C1-C2-C3-O4 -1°; C2-C3-C5-C6 -171°; C5-C6-C7-O8 169°; C6-C7-O8-H18 100°; C6-C7-S9-C10 151°; hydrogen bond O8-H···O11 1.81 Å,0.0
2,C1-C2-C3-O4 -170°; C2-C3-C5-C6 -168°; C5-C6-C7-O8 168°; C6-C7-O8-H18 100°; C6-C7-S9-C10 151°; hydrogen bond O8-H···O11 1.81 Å,0.7
3,C1-C2-C3-O4 -1°; C2-C3-C5-C6 -161°; C5-C6-C7-O8 142°; C6-C7-O8-H18 156°; C6-C7-S9-C10 93°; hydrogen bond O8-H···O11 2.01 Å,12.0
4,C1-C2-C3-O4 -171°; C2-C3-C5-C6 -153°; C5-C6-C7-O8 139°; C6-C7-O8-H18 152°; C6-C7-S9-C10 99°; hydrogen bond O8-H···O11 1.95 Å,12.4
5,C1-C2-C3-O4 1°; C2-C3-C5-C6 172°; C5-C6-C7-O8 -16°; C6-C7-O8-H18 30°; C6-C7-S9-C10 -65°; hydrogen bond O8-H···O4 1.68 Å,15.2